Conformers, computed (isolated molecules, atoms numbered as in the SMILES, hydrogens last, ±0.4 kJ/mol)

O=S(=O)(N[C@]12CCCC[C@@H]1SCS2)[C@@H]1CCOC1:

conformer: shape, ΔE (kJ/mol)
1: O1-S2-N4-C5 179°; S2-N4-C5-C6 -55°; O1-S2-C14-C15 49°; N4 on C5 axial; S13 on C5 equatorial; S11 on C10 equatorial, 0.00
2: O1-S2-N4-C5 175°; S2-N4-C5-C6 -55°; O1-S2-C14-C15 52°; N4 on C5 axial; S13 on C5 equatorial; S11 on C10 equatorial, 4.14
3: O1-S2-N4-C5 37°; S2-N4-C5-C6 -80°; O1-S2-C14-C15 49°; N4 on C5 axial; S13 on C5 equatorial; S11 on C10 equatorial, 11.76
4: O1-S2-N4-C5 -172°; S2-N4-C5-C6 -48°; O1-S2-C14-C15 -50°; N4 on C5 axial; S13 on C5 equatorial; S11 on C10 equatorial, 14.35
5: O1-S2-N4-C5 168°; S2-N4-C5-C6 -43°; O1-S2-C14-C15 -174°; N4 on C5 axial; S13 on C5 equatorial; S11 on C10 equatorial, 14.59

O=S(=O)(N[C@]12CCCCC[C@H]1CCCC2)c1nn[nH]n1:

1: O1-S2-N4-C5 -34°; S2-N4-C5-C6 -46°; O1-S2-C16-N17 7°; N4 on C5 axial; C6 on C5 equatorial; C10 on C11 axial, 0.00
2: O1-S2-N4-C5 26°; S2-N4-C5-C6 -69°; O1-S2-C16-N17 179°; N4 on C5 axial; C6 on C5 equatorial; C10 on C11 axial, 1.08
3: O1-S2-N4-C5 40°; S2-N4-C5-C6 61°; O1-S2-C16-N17 18°; N4 on C5 axial; C6 on C5 equatorial; C10 on C11 axial, 5.94
4: O1-S2-N4-C5 -14°; S2-N4-C5-C6 79°; O1-S2-C16-N17 170°; N4 on C5 axial; C6 on C5 equatorial; C10 on C11 axial, 8.46

O=S(=O)(N[C@]12CCCCC[C@@H]1CCCC2)c1nn[nH]n1:

1: O1-S2-N4-C5 -166°; S2-N4-C5-C6 -48°; O1-S2-C16-N17 -74°; N4 on C5 axial; C6 on C5 equatorial; C10 on C11 equatorial, 0.00
2: O1-S2-N4-C5 26°; S2-N4-C5-C6 -64°; O1-S2-C16-N17 179°; N4 on C5 axial; C6 on C5 equatorial; C10 on C11 equatorial, 1.80
3: O1-S2-N4-C5 28°; S2-N4-C5-C6 -63°; O1-S2-C16-N17 -14°; N4 on C5 axial; C6 on C5 equatorial; C10 on C11 equatorial, 3.98
4: O1-S2-N4-C5 162°; S2-N4-C5-C6 -63°; O1-S2-C16-N17 44°; N4 on C5 axial; C6 on C5 equatorial; C10 on C11 equatorial, 9.20
5: O1-S2-N4-C5 174°; S2-N4-C5-C6 -69°; O1-S2-C16-N17 147°; N4 on C5 axial; C6 on C5 equatorial; C10 on C11 equatorial, 12.94

O=S(=O)(N[C@]12CCCCCC[C@@H]1CCCN2)c1ccncc1:

1: O1-S2-N4-C5 -154°; S2-N4-C5-C6 -59°; O1-S2-C17-C18 125°; N4 on C5 axial; C6 on C5 equatorial; C11 on C12 equatorial, 0.00
2: O1-S2-N4-C5 59°; S2-N4-C5-C6 -45°; O1-S2-C17-C18 167°; N4 on C5 axial; C6 on C5 equatorial; C11 on C12 equatorial, 9.21
3: O1-S2-N4-C5 -153°; S2-N4-C5-C6 -58°; O1-S2-C17-C18 137°; N4 on C5 axial; C6 on C5 equatorial; C11 on C12 equatorial; hydrogen bond N16-H···O3 2.26 Å, 16.43
4: O1-S2-N4-C5 -173°; S2-N4-C5-C6 -52°; O1-S2-C17-C18 30°; N4 on C5 axial; C6 on C5 equatorial; C11 on C12 equatorial, 18.54

O=S(=O)(N[C@]12CCCCS[C@@H]1SCC2)[C@H]1CCOc2snnc21:

1: O1-S2-N4-C5 80°; S2-N4-C5-C6 -49°; O1-S2-C15-C16 -73°, 0.00
2: O1-S2-N4-C5 76°; S2-N4-C5-C6 -52°; O1-S2-C15-C16 -71°; hydrogen bond N4-H···N22 2.18 Å, 3.41
3: O1-S2-N4-C5 120°; S2-N4-C5-C6 -50°; O1-S2-C15-C16 51°, 5.67
4: O1-S2-N4-C5 -14°; S2-N4-C5-C6 -61°; O1-S2-C15-C16 175°, 8.74
5: O1-S2-N4-C5 171°; S2-N4-C5-C6 -27°; O1-S2-C15-C16 -74°, 10.89

O=S(=O)(N[C@]12CCN[C@]1(OC(F)(F)F)CCS2)c1ccncc1:

1: O1-S2-N4-C5 153°; S2-N4-C5-C6 -79°; N8-C9-O10-C11 -83°; C9-O10-C11-F12 157°; O1-S2-C18-C19 -131°, 0.00
2: O1-S2-N4-C5 162°; S2-N4-C5-C6 -95°; N8-C9-O10-C11 -85°; C9-O10-C11-F12 38°; O1-S2-C18-C19 -25°, 12.54
3: O1-S2-N4-C5 -164°; S2-N4-C5-C6 -41°; N8-C9-O10-C11 -80°; C9-O10-C11-F12 33°; O1-S2-C18-C19 -139°, 21.74
4: O1-S2-N4-C5 -149°; S2-N4-C5-C6 -58°; N8-C9-O10-C11 -47°; C9-O10-C11-F12 83°; O1-S2-C18-C19 -47°, 22.01
5: O1-S2-N4-C5 175°; S2-N4-C5-C6 -141°; N8-C9-O10-C11 -81°; C9-O10-C11-F12 -85°; O1-S2-C18-C19 133°, 25.07